Geometry and vibrations of F[C@@H]1CC[C@@H]2CCCC[C@@]2(/C=C\[C@@H]2CCCCN2)O1, C16H26FNO (computed, isolated molecules, Å, at the energy minimum)

45
F[C@@H]1CC[C@@H]2CCCC[C@@]2(/C=C\[C@@H]2CCCCN2)O1
F -1.513 -1.089 -2.148
C -0.588 -0.061 -2.280
C 0.745 -0.672 -2.634
C 1.881 0.356 -2.576
C 1.608 1.442 -1.530
C 2.888 2.043 -0.958
C 2.585 3.146 0.049
C 1.641 2.643 1.135
C 0.358 2.077 0.534
C 0.655 0.934 -0.437
C 1.231 -0.265 0.287
C 0.672 -1.169 1.102
C -0.728 -1.428 1.578
C -1.236 -2.735 0.940
C -2.624 -3.084 1.467
C -3.574 -1.908 1.275
C -2.986 -0.655 1.916
N -1.654 -0.316 1.427
O -0.608 0.652 -1.086
H -0.986 0.579 -3.071
H 0.920 -1.473 -1.919
H 0.660 -1.124 -3.621
H 2.812 -0.162 -2.341
H 2.024 0.826 -3.550
H 1.051 2.253 -2.010
H 3.477 1.258 -0.476
H 3.497 2.424 -1.781
H 2.117 3.988 -0.471
H 3.511 3.519 0.488
H 2.139 1.869 1.725
H 1.390 3.450 1.823
H -0.158 2.858 -0.031
H -0.317 1.711 1.305
H 2.296 -0.401 0.128
H 1.358 -1.928 1.470
H -0.650 -1.614 2.658
H -1.274 -2.595 -0.143
H -0.532 -3.545 1.145
H -2.555 -3.317 2.535
H -3.005 -3.977 0.971
H -3.716 -1.726 0.206
H -4.553 -2.128 1.704
H -3.635 0.205 1.750
H -2.919 -0.803 2.999
H -1.707 -0.059 0.448

Frequencies (harmonic, cm-1): 27, 51, 65, 96, 113, 137, 160, 178, 193, 219, 254, 263, 274, 323, 348, 368, 377, 398, 419, 432, 444, 459, 492, 529, 541, 562, 576, 592, 629, 675, 736, 790, 805, 821, 822, 832, 864, 870, 888, 901, 911, 930, 939, 947, 964, 975, 992, 1008, 1017, 1047, 1048, 1054, 1067, 1077, 1079, 1102, 1110, 1133, 1140, 1158, 1161, 1166, 1182, 1188, 1204, 1239, 1244, 1254, 1281, 1287, 1295, 1298, 1306, 1321, 1330, 1337, 1345, 1362, 1366, 1371, 1375, 1380, 1383, 1386, 1390, 1393, 1397, 1401, 1408, 1434, 1453, 1481, 1489, 1490, 1492, 1493, 1493, 1502, 1504, 1509, 1513, 1531, 1697, 2974, 3008, 3013, 3013, 3022, 3023, 3024, 3028, 3029, 3035, 3044, 3048, 3065, 3072, 3074, 3075, 3079, 3083, 3085, 3085, 3086, 3114, 3116, 3127, 3146, 3510
Zero-point energy: 254.9 kcal/mol
Entropy at 298.15 K (vibrations below 60 cm^-1 counted as 60): 544.9 J/(mol K)
Rotational constants (GHz): 0.653, 0.276, 0.233